Heats of reaction (computed, isolated molecules, 298.15 K, from a machine-learned potential, ±0.7 kcal/mol)

reaction: type | reaction enthalpy (kcal/mol)
CS(=O)(=O)COC(=O)C(O)Cc1ccccc1 → CS(=O)(=O)COC(=O)C(=O)Cc1ccccc1 + [H][H]: loss of hydrogen from the alcohol | 21.5
CS(=O)(=O)COC(=O)C(O)F + C → CC(=O)OCS(C)(=O)=O + OCF: exchange of groups with methane | 0.3
CS(=O)(=O)COC(=O)C(O)O → CS(=O)(=O)COC(=O)C(=O)O + [H][H]: loss of hydrogen from the alcohol | 8.8
CS(=O)(=O)COC(=O)C(O)S + O → CS(=O)(=O)CO + O=C(O)C(O)S: hydrolysis of the C(=O)-O bond | 0.6
CSC(O)C(=O)OCC#N + ClCl → N#CCOC(=O)C(O)SCCl + Cl: chlorination of a saturated carbon | -25.8
CSC(O)C(=O)OCC(C)C + ClCl → CSC(O)C(=O)OC(Cl)C(C)C + Cl: chlorination of a saturated carbon | -29.1
CSC(O)C(=O)OCC(F)(F)F + C → CCOC(=O)C(O)SC + FC(F)F: exchange of groups with methane | 3.1
CSC(O)C(=O)OCC1CC1 → CSC(=O)C(=O)OCC1CC1 + [H][H]: loss of hydrogen from the alcohol | 14.2